Distorted molecules: calculated positions (Å) and forces (eV/Å, ±0.009); atoms in the order of the SMILES, hydrogens last

# FC(F)(F)OCCCl

Energy above the relaxed shape: 2.838 eV

F1: at (1.772, 0.717, -1.434); force (-0.499, 0.673, -0.530)
C2: at (1.817, 0.185, -0.182); force (5.165, 6.806, -3.127)
F3: at (2.821, -0.554, -0.213); force (3.360, -3.087, 0.701)
F4: at (2.172, 1.270, 0.599); force (-1.087, -0.696, 0.189)
O5: at (0.810, -0.424, 0.077); force (-5.374, -5.372, 3.120)
C6: at (-0.386, 0.168, 0.090); force (-5.225, 6.384, -3.524)
C7: at (-1.638, -0.670, 0.322); force (3.092, -2.428, 4.533)
Cl8: at (-3.162, 0.090, 0.228); force (-0.485, 0.958, -0.100)
H9: at (-0.462, 1.171, 0.764); force (0.545, -2.441, -1.514)
H10: at (-0.726, 0.620, -1.209); force (1.453, -0.934, 3.663)
H11: at (-1.444, -1.104, 1.487); force (-0.984, 0.835, -2.995)
H12: at (-1.642, -1.507, -0.334); force (0.037, -0.695, -0.416)

Bond to hydrogen, length, relaxed length, force on H away from its neighbour:
C6–H9 1.211 1.090 -2.899
C6–H10 1.417 1.088 -4.005
C7–H11 1.258 1.085 -3.213
C7–H12 1.063 1.085 0.803

# O=C[C@@H](/C=C/CCO)C(F)F

Energy above the relaxed shape: 1.505 eV

O1: at (-0.288, -0.908, 2.140); force (-0.036, -0.075, -0.007)
C2: at (0.255, 0.160, 2.277); force (0.040, 0.058, 0.038)
C3: at (0.600, 1.077, 1.107); force (-0.004, 0.002, -0.034)
C4: at (-0.077, 0.607, -0.139); force (-0.016, -0.026, 0.067)
C5: at (0.519, -0.153, -1.056); force (-0.042, -0.055, -0.003)
C6: at (-0.227, -0.862, -2.138); force (-0.019, 0.158, 0.160)
C7: at (-0.570, -2.280, -1.670); force (0.309, -0.908, -3.292)
O8: at (-1.569, -2.409, -0.780); force (2.037, 3.198, 7.360)
C9: at (0.263, 2.515, 1.442); force (0.023, 0.003, -0.003)
F10: at (0.861, 2.869, 2.612); force (-0.003, 0.003, 0.001)
F11: at (0.747, 3.335, 0.481); force (-0.012, -0.016, 0.013)
H12: at (0.556, 0.517, 3.274); force (-0.010, -0.015, -0.027)
H13: at (1.689, 1.036, 1.000); force (-0.012, -0.005, 0.005)
H14: at (-1.140, 0.809, -0.225); force (-0.011, 0.014, -0.008)
H15: at (1.575, -0.381, -0.946); force (0.005, 0.000, 0.002)
H16: at (0.365, -0.921, -3.053); force (-0.004, -0.048, 0.049)
H17: at (-1.157, -0.339, -2.361); force (-0.010, -0.005, -0.010)
H18: at (0.353, -2.828, -1.452); force (0.019, -0.022, 0.320)
H19: at (-1.093, -2.810, -2.463); force (0.903, -0.019, -1.204)
H20: at (-0.990, -1.862, 0.188); force (-3.146, -2.248, -3.423)
H21: at (-0.806, 2.703, 1.540); force (-0.013, 0.006, -0.001)

Bond to hydrogen, length, relaxed length, force on H away from its neighbour:
C2–H12 1.101 1.101 -0.032
C3–H13 1.095 1.095 -0.012
C4–H14 1.085 1.085 0.014
C5–H15 1.086 1.086 0.005
C6–H16 1.091 1.091 -0.041
C6–H17 1.090 1.090 0.008
C7–H18 1.095 1.095 0.091
C7–H19 1.088 1.088 0.453
O8–H20 1.254 0.965 -5.077
C9–H21 1.090 1.090 0.014

# OCC[C@@H]1N[C@H]1CCl

Energy above the relaxed shape: 0.260 eV

O1: at (0.005, 1.781, 1.442); force (0.008, -0.011, 0.005)
C2: at (0.347, 0.545, 2.042); force (-0.023, 0.022, -0.019)
C3: at (1.038, -0.406, 1.076); force (0.130, -0.182, -0.092)
C4: at (0.118, -0.845, -0.027); force (-0.961, 0.129, 0.693)
N5: at (0.546, -1.360, -1.304); force (4.839, -0.230, -0.608)
C6: at (-0.010, -0.032, -1.252); force (-0.962, 0.575, -0.035)
C7: at (-1.318, 0.044, -1.965); force (-0.105, 0.250, 0.139)
Cl8: at (-2.357, 1.273, -1.170); force (-0.085, 0.059, -0.016)
H9: at (-0.703, 1.631, 0.810); force (-0.011, -0.001, -0.004)
H10: at (1.019, 0.786, 2.863); force (-0.001, -0.006, -0.016)
H11: at (-0.538, 0.063, 2.470); force (0.000, -0.008, -0.007)
H12: at (1.909, 0.096, 0.647); force (0.034, 0.013, -0.013)
H13: at (1.395, -1.279, 1.629); force (0.008, 0.020, 0.002)
H14: at (-0.768, -1.383, 0.295); force (-0.109, 0.219, 0.214)
H15: at (1.652, -1.219, -1.328); force (-2.897, -0.707, -0.155)
H16: at (0.615, 0.851, -1.316); force (0.127, -0.142, -0.093)
H17: at (-1.838, -0.907, -1.910); force (0.004, 0.003, 0.013)
H18: at (-1.213, 0.349, -3.002); force (0.006, -0.002, -0.006)

Bond to hydrogen, length, relaxed length, force on H away from its neighbour:
O1–H9 0.961 0.961 0.011
C2–H10 1.088 1.088 -0.014
C2–H11 1.095 1.095 0.001
C3–H12 1.093 1.093 0.038
C3–H13 1.093 1.093 -0.012
C4–H14 1.085 1.085 0.044
N5–H15 1.115 1.014 -2.959
C6–H16 1.084 1.084 -0.037
C7–H17 1.085 1.085 -0.004
C7–H18 1.086 1.086 0.006

# C[C@@H](CN)C[N+](=O)[O-]

Energy above the relaxed shape: 1.828 eV

C1: at (0.266, 1.557, -1.133); force (-3.727, -4.899, -1.676)
C2: at (0.614, 0.420, -0.243); force (-0.849, -0.149, 4.476)
C3: at (-0.222, 0.636, 1.216); force (0.084, -8.088, -3.786)
N4: at (-1.663, 0.323, 0.950); force (1.446, 2.801, 0.241)
C5: at (0.327, -0.939, -0.812); force (0.133, -0.159, 0.172)
N6: at (0.621, -2.146, 0.106); force (0.392, 6.277, -3.670)
O7: at (-0.340, -2.533, 0.630); force (-3.018, -3.298, 2.971)
O8: at (1.781, -2.340, 0.237); force (2.481, -2.028, 1.181)
H9: at (0.713, 1.354, -2.043); force (1.134, 0.174, -2.124)
H10: at (-0.849, 1.514, -1.364); force (1.234, 0.145, 0.506)
H11: at (0.484, 2.441, -0.789); force (1.388, 4.653, 1.958)
H12: at (1.652, 0.388, 0.068); force (0.389, 0.426, -0.140)
H13: at (-0.017, 1.527, 1.548); force (0.479, 5.021, 1.686)
H14: at (0.213, -0.132, 1.936); force (-0.352, 0.982, -0.680)
H15: at (-1.878, -0.631, 0.991); force (0.097, -1.494, 0.211)
H16: at (-2.141, 0.783, 1.698); force (-0.785, 0.058, 0.218)
H17: at (-0.662, -1.033, -1.125); force (-1.867, -0.166, -0.123)
H18: at (0.898, -1.097, -1.667); force (1.338, -0.255, -1.418)

Bond to hydrogen, length, relaxed length, force on H away from its neighbour:
C1–H9 1.034 1.090 2.325
C1–H10 1.139 1.087 -1.316
C1–H11 0.973 1.089 5.229
C2–H12 1.084 1.093 0.320
C3–H13 0.973 1.090 5.276
C3–H14 1.139 1.095 -1.226
N4–H15 0.979 1.012 1.444
N4–H16 1.000 1.009 0.565
C5–H17 1.042 1.085 1.825
C5–H18 1.040 1.086 1.939